Conformers (calculated, isolated molecules, atoms numbered as in the SMILES, hydrogens last, from a machine-learned potential, ±0.4 kJ/mol)

C=C(C)[C@@H](C=O)CN:

conformer  shape                                                                     ΔE (kJ/mol)
1          C1-C2-C4-C5 109°; C2-C4-C5-O6 119°; C2-C4-C7-N8 172°; C4-C7-N8-H18 61°    0.00
2          C1-C2-C4-C5 111°; C2-C4-C5-O6 121°; C2-C4-C7-N8 65°; C4-C7-N8-H18 -60°    0.21
3          C1-C2-C4-C5 -93°; C2-C4-C5-O6 125°; C2-C4-C7-N8 170°; C4-C7-N8-H18 -167°  1.91
4          C1-C2-C4-C5 123°; C2-C4-C5-O6 135°; C2-C4-C7-N8 -67°; C4-C7-N8-H18 170°   3.05
5          C1-C2-C4-C5 -73°; C2-C4-C5-O6 127°; C2-C4-C7-N8 61°; C4-C7-N8-H18 -71°    4.19

N#CC[C@@](N)(C#N)CCF:

conformer  shape                                                                      ΔE (kJ/mol)
1          C2-C3-C4-N5 179°; C3-C4-N5-H13 70°; C3-C4-C8-C9 -171°; C4-C8-C9-F10 -64°   0.00
2          C2-C3-C4-N5 -59°; C3-C4-N5-H13 55°; C3-C4-C8-C9 59°; C4-C8-C9-F10 -77°     2.89
3          C2-C3-C4-N5 177°; C3-C4-N5-H13 58°; C3-C4-C8-C9 62°; C4-C8-C9-F10 -71°     7.02
4          C2-C3-C4-N5 -50°; C3-C4-N5-H13 -61°; C3-C4-C8-C9 -60°; C4-C8-C9-F10 72°    8.19
5          C2-C3-C4-N5 -57°; C3-C4-N5-H13 177°; C3-C4-C8-C9 -179°; C4-C8-C9-F10 177°  8.61